Vibrations, calculated (isolated molecules, harmonic)

C/C=C\CC=[N+]=[N-], C5H8N2:

Frequencies (harmonic, cm-1): 27, 58, 126, 152, 270, 314, 367, 457, 536, 562, 636, 755, 869, 933, 986, 996, 1035, 1065, 1123, 1201, 1233, 1285, 1316, 1399, 1416, 1444, 1490, 1494, 1513, 1713, 2120, 3035, 3039, 3089, 3096, 3130, 3150, 3172, 3246
Zero-point energy: 322 kJ/mol
Entropy at 298.15 K (vibrations below 60 cm^-1 counted as 60): 373.4 J/(mol K)
Rotational constants (GHz): 3.748, 2.114, 1.609

C/C=C/CN=[N+]=[N-], C4H7N3:

Frequencies (harmonic, cm-1): 50, 77, 174, 199, 224, 293, 415, 508, 576, 677, 786, 912, 925, 990, 996, 1070, 1095, 1157, 1240, 1274, 1326, 1347, 1374, 1420, 1490, 1500, 1503, 1724, 2171, 3037, 3043, 3101, 3123, 3127, 3141, 3157
Zero-point energy: 294 kJ/mol
Entropy at 298.15 K (vibrations below 60 cm^-1 counted as 60): 365.3 J/(mol K)
Rotational constants (GHz): 4.865, 1.566, 1.261

C/C=C/CON=O, C4H7NO2:

Frequencies (harmonic, cm-1): 29, 74, 154, 207, 217, 260, 350, 396, 516, 629, 780, 824, 922, 990, 996, 1061, 1071, 1110, 1175, 1280, 1322, 1344, 1396, 1420, 1490, 1494, 1501, 1700, 1731, 3037, 3058, 3100, 3116, 3125, 3143, 3154
Zero-point energy: 288 kJ/mol
Entropy at 298.15 K (vibrations below 60 cm^-1 counted as 60): 371.6 J/(mol K)
Rotational constants (GHz): 11.186, 0.954, 0.923

C/C=C\CON=O, C4H7NO2:

Frequencies (harmonic, cm-1): 30, 66, 122, 167, 272, 297, 362, 471, 546, 618, 739, 816, 916, 992, 1003, 1027, 1064, 1069, 1167, 1275, 1303, 1368, 1417, 1450, 1490, 1492, 1507, 1698, 1720, 3043, 3085, 3101, 3133, 3145, 3153, 3176
Zero-point energy: 289 kJ/mol
Entropy at 298.15 K (vibrations below 60 cm^-1 counted as 60): 372.6 J/(mol K)
Rotational constants (GHz): 5.161, 1.416, 1.246

C/C=C\COS(C)(=O)=O, C5H10O3S:

Frequencies (harmonic, cm-1): 23, 27, 68, 117, 148, 200, 252, 278, 317, 336, 447, 479, 528, 548, 580, 713, 798, 852, 919, 969, 988, 1002, 1009, 1011, 1045, 1069, 1166, 1212, 1264, 1295, 1366, 1384, 1395, 1421, 1454, 1464, 1468, 1492, 1499, 1529, 1723, 3043, 3071, 3076, 3102, 3133, 3146, 3155, 3180, 3181, 3193
Zero-point energy: 402 kJ/mol
Entropy at 298.15 K (vibrations below 60 cm^-1 counted as 60): 429.1 J/(mol K)
Rotational constants (GHz): 3.140, 0.678, 0.656

C/C=C/CP(=O)(O)O, C4H9O3P:

Frequencies (harmonic, cm-1): 54, 59, 123, 174, 192, 206, 252, 269, 307, 334, 406, 432, 486, 528, 733, 808, 846, 889, 926, 943, 997, 1031, 1044, 1070, 1082, 1103, 1196, 1256, 1315, 1335, 1347, 1420, 1449, 1490, 1502, 1727, 3035, 3054, 3096, 3114, 3122, 3142, 3160, 3842, 3852
Zero-point energy: 351 kJ/mol
Entropy at 298.15 K (vibrations below 60 cm^-1 counted as 60): 414.9 J/(mol K)
Rotational constants (GHz): 3.715, 0.867, 0.859